Reaction enthalpies from bond strengths, computed (isolated molecules, 298.15 K, bond dissociation enthalpies in kcal/mol, ±0.6 kcal/mol):

COC(C)(O)Cc1ccccc1 + O -> COC(C)(O)CO + c1ccccc1; broken C-C in COC(C)(O)Cc1ccccc1 105.4, O-H in O 118.6; formed C-O in COC(C)(O)CO 98.7, C-H in c1ccccc1 112.6; ΔH 224.0 - 211.3 = 12.7 kcal/mol